Computed reaction energies (gas phase, 298.15 K, from a machine-learned potential, ±3 kJ/mol):

| reaction | type | ΔH (kJ/mol) |
| --- | --- | --- |
| CS(=O)(=O)c1ccc([N+](=O)[O-])[nH]1 + O[N+](=O)[O-] (nitric acid) -> CS(=O)(=O)c1[nH]c([N+](=O)[O-])cc1[N+](=O)[O-] + O (water) | nitration of the aromatic ring with nitric acid | -99 |
| CS(=O)(=O)c1ccc([N+](=O)[O-])[nH]1 + O[N+](=O)[O-] (nitric acid) -> CS(=O)(=O)c1cc([N+](=O)[O-])c([N+](=O)[O-])[nH]1 + O (water) | nitration of the aromatic ring with nitric acid | -72 |
| CS(=O)(=O)c1ccc([N+](=O)[O-])[nH]1 + ClCl (chlorine) -> CS(=O)(=O)c1[nH]c([N+](=O)[O-])cc1Cl + Cl (hydrogen chloride) | chlorination of the aromatic ring | -104 |
| CS(=O)(=O)c1ccc([N+](=O)[O-])[nH]1 + ClCl (chlorine) -> CS(=O)(=O)c1cc(Cl)c([N+](=O)[O-])[nH]1 + Cl (hydrogen chloride) | chlorination of the aromatic ring | -96 |
| CS(=O)(=O)c1ccc[nH]1 + O[N+](=O)[O-] (nitric acid) -> CS(=O)(=O)c1[nH]ccc1[N+](=O)[O-] + O (water) | nitration of the aromatic ring with nitric acid | -111 |
| CS(=O)(=O)c1ccc[nH]1 + O[N+](=O)[O-] (nitric acid) -> CS(=O)(=O)c1cc([N+](=O)[O-])c[nH]1 + O (water) | nitration of the aromatic ring with nitric acid | -118 |
| CS(=O)(=O)c1ccc[nH]1 + ClCl (chlorine) -> CS(=O)(=O)c1cc(Cl)c[nH]1 + Cl (hydrogen chloride) | chlorination of the aromatic ring | -109 |
| CS(=O)(=O)c1ccc[nH]1 + ClCl (chlorine) -> O=S(=O)(CCl)c1ccc[nH]1 + Cl (hydrogen chloride) | chlorination of a saturated carbon | -99 |
| CS(=O)c1ccc(-c2ccc(Cl)cc2)[nH]1 + ClCl (chlorine) -> CS(=O)c1ccc(-c2ccc(Cl)c(Cl)c2)[nH]1 + Cl (hydrogen chloride) | chlorination of the aromatic ring | -114 |
| CS(=O)c1ccc(-c2ccc(Cl)cc2)[nH]1 + ClCl (chlorine) -> CS(=O)c1[nH]c(-c2ccc(Cl)cc2)cc1Cl + Cl (hydrogen chloride) | chlorination of the aromatic ring | -115 |
| CS(=O)c1ccc(-c2ccc(Cl)cc2)[nH]1 + O[N+](=O)[O-] (nitric acid) -> CS(=O)c1cc([N+](=O)[O-])c(-c2ccc(Cl)cc2)[nH]1 + O (water) | nitration of the aromatic ring with nitric acid | -115 |
| CS(=O)c1ccc(-c2ccc(Cl)cc2)[nH]1 + O[N+](=O)[O-] (nitric acid) -> CS(=O)c1[nH]c(-c2ccc(Cl)cc2)cc1[N+](=O)[O-] + O (water) | nitration of the aromatic ring with nitric acid | -132 |
| CSc1ccc(-c2cccs2)[nH]1 + O[N+](=O)[O-] (nitric acid) -> CSc1cc([N+](=O)[O-])c(-c2cccs2)[nH]1 + O (water) | nitration of the aromatic ring with nitric acid | -120 |
| CSc1ccc(-c2cccs2)[nH]1 + ClCl (chlorine) -> ClCSc1ccc(-c2cccs2)[nH]1 + Cl (hydrogen chloride) | chlorination of a saturated carbon | -118 |
| CSc1ccc(-c2cccs2)[nH]1 + O[N+](=O)[O-] (nitric acid) -> CSc1ccc(-c2sccc2[N+](=O)[O-])[nH]1 + O (water) | nitration of the aromatic ring with nitric acid | -124 |
| CSc1ccc(-c2cccs2)[nH]1 + ClCl (chlorine) -> CSc1cc(Cl)c(-c2cccs2)[nH]1 + Cl (hydrogen chloride) | chlorination of the aromatic ring | -115 |